# Vibrations (calculated, gas phase, harmonic)

## N#CC[C@](N)(O)CCc1ccccc1, C11H14N2O

Vibrational wavenumbers, cm⁻¹: 33, 52, 55, 92, 135, 197, 210, 255, 293, 341, 350, 355, 377, 387, 412, 440, 452, 494, 522, 575, 604, 628, 711, 740, 766, 782, 861, 868, 886, 916, 947, 954, 975, 989, 1006, 1019, 1028, 1050, 1069, 1092, 1101, 1135, 1173, 1196, 1202, 1227, 1237, 1274, 1305, 1326, 1352, 1367, 1383, 1414, 1425, 1465, 1482, 1490, 1494, 1534, 1631, 1654, 1672, 2294, 3034, 3042, 3072, 3081, 3102, 3138, 3172, 3175, 3188, 3197, 3208, 3498, 3580, 3787
Zero-point energy: 616 kJ/mol
Entropy at 298.15 K (vibrations below 60 cm^-1 counted as 60): 477.9 J/(mol K)
Rotational constants (GHz): 1.095, 0.527, 0.441

## COP(=O)(CC(=O)NCc1ccccc1)OC, C11H16NO4P

Vibrational wavenumbers, cm⁻¹: 22, 36, 44, 60, 73, 77, 96, 110, 113, 124, 158, 190, 227, 246, 261, 287, 326, 351, 405, 407, 411, 469, 499, 525, 578, 625, 628, 686, 695, 713, 770, 772, 828, 836, 843, 863, 875, 902, 939, 991, 1008, 1019, 1021, 1050, 1075, 1084, 1107, 1108, 1150, 1173, 1184, 1190, 1200, 1213, 1216, 1236, 1239, 1266, 1274, 1314, 1338, 1367, 1387, 1439, 1480, 1482, 1483, 1490, 1509, 1510, 1515, 1518, 1532, 1588, 1633, 1652, 1742, 3058, 3059, 3071, 3074, 3135, 3143, 3149, 3150, 3166, 3170, 3174, 3181, 3190, 3198, 3207, 3514
Zero-point energy: 703 kJ/mol
Entropy at 298.15 K (vibrations below 60 cm^-1 counted as 60): 579.7 J/(mol K)
Rotational constants (GHz): 0.756, 0.283, 0.247

## N#CCC(=O)CC(N)=O, C5H6N2O2

Vibrational wavenumbers, cm⁻¹: 33, 51, 78, 148, 188, 308, 329, 352, 393, 468, 481, 518, 571, 610, 675, 782, 878, 934, 962, 979, 1107, 1171, 1212, 1252, 1294, 1304, 1416, 1442, 1450, 1635, 1765, 1794, 2297, 3057, 3078, 3126, 3144, 3603, 3740
Zero-point energy: 291 kJ/mol
Entropy at 298.15 K (vibrations below 60 cm^-1 counted as 60): 403.2 J/(mol K)
Rotational constants (GHz): 1.927, 1.547, 1.065

## COC(=O)[C@H]1C=CCC[C@@H]1c1ccc(Cl)cc1, C14H15ClO2

Vibrational wavenumbers, cm⁻¹: 24, 34, 52, 64, 105, 114, 151, 163, 188, 219, 226, 269, 295, 319, 352, 391, 414, 428, 452, 486, 535, 550, 642, 649, 688, 712, 734, 750, 789, 833, 839, 844, 887, 915, 938, 962, 982, 982, 990, 1008, 1035, 1054, 1061, 1100, 1118, 1120, 1124, 1182, 1186, 1199, 1207, 1217, 1227, 1241, 1257, 1283, 1300, 1322, 1332, 1350, 1376, 1388, 1398, 1421, 1445, 1478, 1484, 1496, 1497, 1508, 1531, 1620, 1646, 1702, 1792, 3022, 3030, 3032, 3056, 3067, 3069, 3089, 3149, 3157, 3177, 3178, 3182, 3189, 3210, 3212
Zero-point energy: 685 kJ/mol
Entropy at 298.15 K (vibrations below 60 cm^-1 counted as 60): 531.8 J/(mol K)
Rotational constants (GHz): 0.654, 0.248, 0.199